# Bond strengths of CSC(CC(C)C)OC(C)=O, calculated (isolated molecules, 298.15 K, ±2 kJ/mol)

bond  radicals formed               bond dissociation enthalpy (kJ/mol)
C-S   C[S] + CC(=O)O[CH]CC(C)C      300.5
C-S   [CH3] + CC(=O)OC([S])CC(C)C   310.1
C-O   CS[CH]CC(C)C + CC([O])=O      348.6
C-C   CS[CH]OC(C)=O + [CH2]C(C)C    361.6
C-C   [CH2]C(OC(C)=O)SC + C[CH]C    370.7
C-C   C[CH]CC(OC(C)=O)SC + [CH3]    372.1
C-C   CSC(CC(C)C)O[C]=O + [CH3]     392.4
C-H   [CH2]SC(CC(C)C)OC(C)=O + [H]  395.1
C-H   CS[C](CC(C)C)OC(C)=O + [H]    398.5
C-O   CSC([O])CC(C)C + C[C]=O       401.1
C-H   CSC(C[C](C)C)OC(C)=O + [H]    407.5
C-H   [CH2]C(=O)OC(CC(C)C)SC + [H]  412.2
C-H   CSC([CH]C(C)C)OC(C)=O + [H]   420.1
C-H   [CH2]C(C)CC(OC(C)=O)SC + [H]  426.3